Geometry of CC[C@H](COC)c1ccccc1, C11H16O, computed (isolated molecules, Å, at the energy minimum)

Rotational constants (GHz): 1.476, 0.533, 0.464

28
C11H16O
C -0.5843 0.9298 1.4334
C 2.5651 1.0932 -2.8671
O 1.9003 0.0893 -2.1383
H 0.4373 1.1790 1.6895
C -3.2142 0.2976 0.8146
H -3.7522 1.5605 2.4664
C -0.8428 0.0778 0.3570
H 1.8565 1.7044 -3.4347
C 0.2826 -0.4862 -0.4772
C 1.2847 -1.2935 0.3498
H 1.3874 -3.0659 1.5921
H -1.4038 2.1204 3.0161
H -0.1448 -2.2001 1.7061
H 3.1376 1.7492 -2.2039
H 2.0910 -1.6115 -0.3109
C -1.6238 1.4614 2.1878
H 0.2227 1.2337 -1.7798
H 0.2148 -3.1715 0.2817
C 0.6500 -2.5008 1.0238
C -2.9437 1.1470 1.8805
C 0.9682 0.6408 -1.2352
H 3.2445 0.6004 -3.5566
H -0.1549 -1.1527 -1.2264
H -2.3856 -0.8908 -0.7684
H -4.2360 0.0441 0.5688
C -2.1698 -0.2292 0.0609
H 1.7347 -0.6407 1.1026
H 1.4784 1.3144 -0.5327